Electron affinities of radicals (calculated, gas phase, 298.15 K, ±2 kJ/mol):

radical: anion; electron affinity (kJ/mol)
- CN(C)c1cc(C=O)nc(C([O])=O)c1: CN(C)c1cc(C=O)nc(C(=O)[O-])c1; 355
- CN(C)c1cc(C[NH])nc(CN)c1: CN(C)c1cc(C[NH-])nc(CN)c1; 93